Relaxed molecules: calculated positions (Å); atoms in the order of the SMILES, hydrogens last

**O=CCC(=S)OCCCl**

atom x y z
O1 2.184 0.072 0.894
C2 2.307 -0.955 0.278
C3 1.159 -1.724 -0.343
C4 -0.157 -1.070 -0.053
S5 -1.197 -1.588 1.086
O6 -0.295 -0.003 -0.838
C7 -1.407 0.877 -0.625
C8 -1.060 1.852 0.479
Cl9 -2.403 3.008 0.646
H10 3.299 -1.413 0.128
H11 1.176 -2.741 0.045
H12 1.336 -1.764 -1.421
H13 -2.295 0.301 -0.374
H14 -1.545 1.396 -1.568
H15 -0.938 1.343 1.429
H16 -0.162 2.411 0.240

**CN(C)/C=C(/O)Cc1ccncc1**

atom x y z
C1 -0.192 0.283 -2.546
N2 -0.836 -0.739 -1.731
C3 -1.604 -1.648 -2.570
C4 -1.661 -0.147 -0.736
C5 -1.384 -0.240 0.568
O6 -2.136 0.364 1.536
C7 -0.219 -0.976 1.149
C8 0.891 -0.027 1.523
C9 1.952 0.207 0.653
C10 2.935 1.120 1.014
N11 2.931 1.804 2.161
C12 1.911 1.571 2.990
C13 0.881 0.678 2.722
H14 0.400 0.937 -1.910
H15 -0.922 0.898 -3.094
H16 0.465 -0.194 -3.271
H17 -0.945 -2.105 -3.305
H18 -2.040 -2.431 -1.954
H19 -2.416 -1.133 -3.106
H20 -2.538 0.418 -1.066
H21 -2.819 0.892 1.115
H22 -0.563 -1.510 2.034
H23 0.136 -1.690 0.410
H24 2.010 -0.315 -0.292
H25 3.768 1.314 0.350
H26 1.917 2.129 3.918
H27 0.079 0.540 3.435